Computed reaction thermochemistry (gas phase, 298.15 K, from a machine-learned potential, ±2 kJ/mol)

| reaction | type | reaction enthalpy (kJ/mol) |
| --- | --- | --- |
| CSSC[N+](=O)[O-] + chlorine (ClCl) -> O=[N+]([O-])CSSCCl + hydrogen chloride (Cl) | chlorination of a saturated carbon | -106.4 |
| CSSC[N+](=O)[O-] + chlorine (ClCl) -> CSSC(Cl)[N+](=O)[O-] + hydrogen chloride (Cl) | chlorination of a saturated carbon | -96.6 |
| CSSCc1cccs1 + nitric acid (O[N+](=O)[O-]) -> CSSCc1ccc([N+](=O)[O-])s1 + water (O) | nitration of the aromatic ring with nitric acid | -110.3 |
| CSSCc1cccs1 + hydrogen ([H][H]) -> methanethiol (CS) + SCc1cccs1 | cleavage of the disulfide with hydrogen | -9.1 |
| ClCCSSCBr + methane (C) -> CCSSCBr + chloromethane (CCl) | exchange of groups with methane | 16.1 |
| ClCCSSCBr + water (O) -> OCCSSCBr + hydrogen chloride (Cl) | exchange of chlorine for hydroxyl | 24.8 |
| FCCSSCC1CC1 + hydrogen ([H][H]) -> CC(C)CSSCCF | opening of the three-membered ring with hydrogen | -158.8 |
| FCCSSCC1CC1 + methane (C) -> methylcyclopropane (CC1CC1) + CSSCCF | exchange of groups with methane | 18.1 |